**Computed bond dissociation enthalpies (gas phase, 298.15 K, from a machine-learned potential, ±1.9 kJ/mol)**

FC(F)c1nnco1:

{"bond": "C-H", "radicals_formed": "FC(F)c1nn[c]o1 + [H]", "bond_dissociation_enthalpy_kj_per_mol": 510}
{"bond": "C-C", "radicals_formed": "F[CH]F + [c]1nnco1", "bond_dissociation_enthalpy_kj_per_mol": 465}
{"bond": "C-F", "radicals_formed": "[F] + F[CH]c1nnco1", "bond_dissociation_enthalpy_kj_per_mol": 450}
{"bond": "C-H", "radicals_formed": "F[C](F)c1nnco1 + [H]", "bond_dissociation_enthalpy_kj_per_mol": 409}

FC(F)c1nnn[nH]1:

{"bond": "N-H", "radicals_formed": "FC(F)C1=NN=N[N]1 + [H]", "bond_dissociation_enthalpy_kj_per_mol": 479}
{"bond": "C-C", "radicals_formed": "F[CH]F + [c]1nnn[nH]1", "bond_dissociation_enthalpy_kj_per_mol": 467}
{"bond": "C-F", "radicals_formed": "[F] + F[CH]c1nnn[nH]1", "bond_dissociation_enthalpy_kj_per_mol": 454}
{"bond": "C-H", "radicals_formed": "F[C](F)c1nnn[nH]1 + [H]", "bond_dissociation_enthalpy_kj_per_mol": 413}

FC(F)c1nnns1:

{"bond": "C-F", "radicals_formed": "[F] + F[CH]c1nnns1", "bond_dissociation_enthalpy_kj_per_mol": 443}
{"bond": "C-C", "radicals_formed": "F[CH]F + [c]1nnns1", "bond_dissociation_enthalpy_kj_per_mol": 441}
{"bond": "C-H", "radicals_formed": "F[C](F)c1nnns1 + [H]", "bond_dissociation_enthalpy_kj_per_mol": 398}

FC(F)c1nnon1:

{"bond": "C-C", "radicals_formed": "F[CH]F + [c]1nnon1", "bond_dissociation_enthalpy_kj_per_mol": 466}
{"bond": "C-F", "radicals_formed": "[F] + F[CH]c1nnon1", "bond_dissociation_enthalpy_kj_per_mol": 450}
{"bond": "C-H", "radicals_formed": "F[C](F)c1nnon1 + [H]", "bond_dissociation_enthalpy_kj_per_mol": 407}